Calculated conformers (isolated molecules, atoms numbered as in the SMILES, hydrogens last, ±0.1 kcal/mol)

C=C[C@@H]1CC[C@H]2C[C@@H](F)C[C@@H]2C1:

{"conformer": "1", "shape": "C1-C2-C3-C4 -119°; C2 on C3 equatorial; C7 on C6 equatorial; C10 on C11 equatorial", "energy_above_the_lowest_kcal_per_mol": 0.00}
{"conformer": "2", "shape": "C1-C2-C3-C4 122°; C2 on C3 equatorial; C7 on C6 equatorial; C10 on C11 equatorial", "energy_above_the_lowest_kcal_per_mol": 0.32}
{"conformer": "3", "shape": "C1-C2-C3-C4 3°; C2 on C3 equatorial; C7 on C6 equatorial; C10 on C11 equatorial", "energy_above_the_lowest_kcal_per_mol": 0.40}
{"conformer": "4", "shape": "C1-C2-C3-C4 -117°", "energy_above_the_lowest_kcal_per_mol": 7.16}
{"conformer": "5", "shape": "C1-C2-C3-C4 -14°", "energy_above_the_lowest_kcal_per_mol": 7.33}

C=C[C@@H]1CC[C@@H]2C[C@@H](NN)CS[C@@H]21:

{"conformer": "1", "shape": "C1-C2-C3-C4 -121°; C7-C8-N9-N10 -168°; C8-N9-N10-H27 -155°; C5 on C6 axial; N9 on C8 equatorial; C3 on C13 equatorial", "energy_above_the_lowest_kcal_per_mol": 0.00}
{"conformer": "2", "shape": "C1-C2-C3-C4 -9°; C7-C8-N9-N10 69°; C8-N9-N10-H27 -150°; C5 on C6 axial; N9 on C8 equatorial; C3 on C13 equatorial", "energy_above_the_lowest_kcal_per_mol": 1.90}
{"conformer": "3", "shape": "C1-C2-C3-C4 -122°; C7-C8-N9-N10 66°; C8-N9-N10-H27 32°; C5 on C6 axial; N9 on C8 equatorial; C3 on C13 equatorial", "energy_above_the_lowest_kcal_per_mol": 1.91}
{"conformer": "4", "shape": "C1-C2-C3-C4 141°; C7-C8-N9-N10 69°; C8-N9-N10-H27 -150°; C5 on C6 axial; N9 on C8 equatorial; C3 on C13 equatorial", "energy_above_the_lowest_kcal_per_mol": 2.99}
{"conformer": "5", "shape": "C1-C2-C3-C4 -120°; C7-C8-N9-N10 -170°; C8-N9-N10-H27 31°", "energy_above_the_lowest_kcal_per_mol": 3.80}